Tautomers, calculated (gas phase, 298.15 K, from a machine-learned potential, ±0.018 eV):

tautomer A	tautomer B	ΔH (A to B) (eV)	ΔG (A to B) (eV)	B at equilibrium (%)
CC(C)(C=C(O)O)CO	CC(C)(CO)CC(=O)O	-1.056	-1.056	>99
CC(C)(C=C(N)O)CO	CC(C)(CO)CC(N)=O	-1.022	-1.038	>99
CC(C)(CO)CC(=N)O	CC(C)(CO)CC(N)=O	-0.557	-0.558	>99
CC(C)(C=CO)CO	CC(C)(CO)CC=O	-0.308	-0.317	>99
CC(C)(CS(C)(=O)=O)C(=N)O	CC(C)(CS(C)(=O)=O)C(N)=O	-0.617	-0.613	>99